# Calculated vibrations (gas phase, harmonic)

## O=C(O)[C@@H](Cl)c1ccccc1, C8H7ClO2

Frequencies (harmonic, cm-1): 31, 42, 90, 156, 196, 262, 326, 386, 408, 494, 547, 616, 624, 643, 707, 740, 775, 822, 859, 878, 921, 958, 992, 1011, 1019, 1050, 1103, 1146, 1175, 1202, 1215, 1255, 1279, 1338, 1366, 1396, 1492, 1532, 1636, 1652, 1836, 3130, 3179, 3185, 3192, 3202, 3211, 3768
Zero-point energy: 353.1 kJ/mol
Entropy at 298.15 K (vibrations below 60 cm^-1 counted as 60): 413.8 J/(mol K)
Rotational constants (GHz): 1.527, 0.669, 0.605

## N#Cc1ccc(C[C@@H](C=O)C2CC2)cc1, C13H13NO

Frequencies (harmonic, cm-1): 29, 52, 62, 99, 101, 125, 145, 187, 210, 264, 289, 361, 382, 411, 424, 441, 518, 549, 568, 656, 657, 703, 760, 770, 803, 829, 841, 855, 862, 891, 937, 949, 966, 980, 998, 1042, 1044, 1052, 1078, 1086, 1130, 1144, 1180, 1200, 1204, 1220, 1224, 1235, 1241, 1271, 1312, 1326, 1354, 1372, 1410, 1431, 1446, 1475, 1485, 1518, 1548, 1610, 1660, 1774, 2280, 2934, 2989, 3058, 3110, 3141, 3147, 3164, 3180, 3201, 3207, 3215, 3229, 3242
Zero-point energy: 597.2 kJ/mol
Entropy at 298.15 K (vibrations below 60 cm^-1 counted as 60): 493.9 J/(mol K)
Rotational constants (GHz): 1.091, 0.341, 0.293

## NC[C@@H](CCCO)OC(F)(F)F, C6H12F3NO2

Frequencies (harmonic, cm-1): 17, 31, 57, 68, 99, 148, 195, 202, 236, 255, 287, 306, 345, 365, 464, 478, 492, 596, 626, 636, 688, 764, 817, 857, 874, 902, 945, 980, 1034, 1068, 1093, 1107, 1126, 1141, 1174, 1186, 1218, 1254, 1272, 1296, 1331, 1340, 1342, 1365, 1378, 1398, 1425, 1429, 1456, 1487, 1500, 1508, 1530, 1669, 3008, 3041, 3050, 3059, 3065, 3068, 3090, 3109, 3115, 3509, 3597, 3863
Zero-point energy: 511.0 kJ/mol
Entropy at 298.15 K (vibrations below 60 cm^-1 counted as 60): 483.4 J/(mol K)
Rotational constants (GHz): 1.347, 0.482, 0.398

## NC(=O)/C=C(/O)CS, C4H7NO2S

Frequencies (harmonic, cm-1): 43, 51, 141, 170, 183, 253, 295, 333, 404, 494, 550, 582, 594, 662, 732, 758, 810, 847, 865, 983, 1015, 1089, 1191, 1237, 1270, 1291, 1367, 1455, 1472, 1625, 1702, 1746, 2699, 3068, 3179, 3183, 3616, 3660, 3756
Zero-point energy: 295.3 kJ/mol
Entropy at 298.15 K (vibrations below 60 cm^-1 counted as 60): 400.6 J/(mol K)
Rotational constants (GHz): 3.565, 0.882, 0.733

## NC(=O)/C=C(\O)CS, C4H7NO2S

Frequencies (harmonic, cm-1): 54, 109, 132, 168, 208, 255, 258, 367, 413, 516, 555, 620, 718, 733, 742, 791, 829, 934, 937, 980, 1017, 1095, 1188, 1204, 1286, 1348, 1433, 1469, 1491, 1625, 1689, 1712, 2714, 3081, 3146, 3208, 3217, 3617, 3758
Zero-point energy: 296.8 kJ/mol
Entropy at 298.15 K (vibrations below 60 cm^-1 counted as 60): 392.8 J/(mol K)
Rotational constants (GHz): 4.305, 0.798, 0.730

## CC(=O)c1ccc2ccc(C(=O)O)cc2c1, C13H10O3

Frequencies (harmonic, cm-1): 47, 51, 85, 104, 115, 167, 200, 239, 244, 297, 343, 364, 401, 453, 472, 490, 513, 568, 587, 601, 615, 636, 661, 676, 741, 765, 788, 788, 832, 877, 898, 943, 948, 962, 975, 998, 1007, 1048, 1090, 1101, 1152, 1160, 1192, 1222, 1256, 1288, 1304, 1356, 1389, 1397, 1415, 1427, 1452, 1479, 1488, 1498, 1553, 1620, 1649, 1678, 1742, 1798, 3048, 3119, 3168, 3182, 3186, 3188, 3203, 3214, 3216, 3780
Zero-point energy: 523.4 kJ/mol
Entropy at 298.15 K (vibrations below 60 cm^-1 counted as 60): 482.4 J/(mol K)
Rotational constants (GHz): 1.301, 0.266, 0.221